Computed binding of pairs of molecules (isolated molecules, best geometry found, against the relaxed molecules far apart, from a machine-learned potential, ±0.1 kcal/mol)

{"pair": "COC[SiH2]OC with fluoroform (FC(F)F)", "energy_gained_on_contact_kcal_per_mol": 3.9, "closest_contact": "O···H 2.42 Å"}